## Calculated heats of reaction (gas phase, 298.15 K, ±1.5 to 3 kJ/mol)

reaction,heat of reaction (kJ/mol),Gibbs energy of reaction (kJ/mol)
CS(=O)(=O)C1CCC(CO)C1 -> C=C1CCC(S(C)(=O)=O)C1 + O,39.4,-13.0
CS(=O)(=O)C1CCC(CO)C1 + C -> CC1CCC(S(C)(=O)=O)C1 + CO,30.2,17.0
CS(=O)(=O)C1CCC(CO)C1 -> CS(=O)(=O)C1CCC(C=O)C1 + [H][H],77.4,36.5
CS(=O)(=O)C1CCC(CO)C1 + ClCl -> CS(=O)(=O)C1CCC(CO)C1Cl + Cl,-120.7,-122.5
CS(=O)(=O)C1CCC(CO)C1 + ClCl -> CS(=O)(=O)C1CCC(Cl)(CO)C1 + Cl,-137.4,-137.5
OCC=S -> O=CC=S + [H][H],90.2,52.8
OCC=S + C -> CC=S + CO,29.2,19.7
OCC=S + ClCl -> OC(Cl)C=S + Cl,-129.9,-127.5
OCC=S + C -> C=S + CCO,40.8,34.4
C=CC=C(C(=O)C#CC)C(F)(F)F + NO -> C=CC=C(C(C#CC)=NO)C(F)(F)F + O,-51.7,-44.5
C=CC=C(C(=O)C#CC)C(F)(F)F + [H][H] -> CC#CC(=O)C(=CCC)C(F)(F)F,-113.2,-77.9
C=CC=C(C(=O)C#CC)C(F)(F)F + [H][H] -> C=CC=C(C(=O)C=CC)C(F)(F)F,-177.0,-137.0
C=CC=C(C(=O)C#CC)C(F)(F)F + Cl -> C=CC(Cl)C(C(=O)C#CC)C(F)(F)F,-38.4,6.5
C=CC=C(C(=O)C#CC)C(F)(F)F + C -> C=C + CC#CC(=O)C(=CC)C(F)(F)F,33.7,27.6
C=CC=C(C(=O)C#CC)C(F)(F)F + BrBr -> C=CC(Br)C(Br)(C(=O)C#CC)C(F)(F)F,-65.7,-15.3
C=CC=C(C(=O)C#CC)C(F)(F)F + O -> C=CC=C(C(F)(F)F)C(O)(O)C#CC,1.2,50.2
C=CC=C(C(=O)C#CC)C(F)(F)F + ClCl -> C=CC=C(C(=O)C#CCCl)C(F)(F)F + Cl,-96.7,-91.2
COC(=O)C=CC(=O)CBr + C=CC=C -> COC(=O)C1CC=CCC1C(=O)CBr,-175.2,-111.4
COC(=O)C=CC(=O)CBr + Br -> COC(=O)C(Br)CC(=O)CBr,-62.9,-16.8
COC(=O)C=CC(=O)CBr + NO -> COC(=O)C=CC(CBr)=NO + O,-60.2,-51.6
COC(=O)C=CC(=O)CBr + O -> COC(=O)CC(O)C(=O)CBr,-49.2,2.1
COC(=O)C=CC(=O)CBr + C -> C=CC(=O)OC + CC(=O)CBr,15.2,3.8
COC(=O)C=CC(=O)CBr + Cl -> COC(=O)C(Cl)CC(=O)CBr,-52.3,-6.5
COC(=O)C=CC(=O)CBr + ClCl -> COC(=O)C=CC(=O)C(Cl)Br + Cl,-104.5,-101.4
COC(=O)C=CC(=O)CBr + [H][H] -> COC(=O)CCC(=O)CBr,-132.0,-94.6
CCCO -> CCC=O + [H][H],66.8,30.7
CCCO + ClCl -> CC(Cl)CO + Cl,-138.3,-134.7
CCCO -> C=CC + O,33.0,-12.4
CCCO + C -> CCC + CO,23.2,17.4
CCCO + ClCl -> CCC(O)Cl + Cl,-147.2,-144.2
CC(=O)CCCC(Cl)CC(=O)O + C -> CC(C)=O + CCCC(Cl)CC(=O)O,11.5,2.8
CC(=O)CCCC(Cl)CC(=O)O + C#N -> CC(O)(C#N)CCCC(Cl)CC(=O)O,-44.3,8.6
CC(=O)CCCC(Cl)CC(=O)O + O -> CC(=O)CCCC(O)CC(=O)O + Cl,11.8,20.3
CC(=O)CCCC(Cl)CC(=O)O + ClCl -> CC(=O)CCCC(Cl)C(Cl)C(=O)O + Cl,-102.3,-99.2
CC(=O)CCCC(Cl)CC(=O)O + CO -> COC(C)(O)CCCC(Cl)CC(=O)O,-33.3,26.4
CC(=O)CCCC(Cl)CC(=O)O + CN -> CNC(=O)CC(Cl)CCCC(C)=O + O,-40.5,-32.3
CC(=O)CCCC(Cl)CC(=O)O + NO -> CC(CCCC(Cl)CC(=O)O)=NO + O,-43.9,-32.9
CC(=O)CCCC(Cl)CC(=O)O -> CC(=O)CCC=CCC(=O)O + Cl,61.0,20.6
C=CCNC=CCN + O -> CC(O)CNC=CCN,-54.0,-6.6
C=CCNC=CCN + Br -> NCC=CNCCCBr,-70.0,-24.5
C=CCNC=CCN + Br -> C=CCNCC(Br)CN,-56.9,-9.8
C=CCNC=CCN + ClCl -> C=CCNC=CC(N)Cl + Cl,-147.5,-143.2
C=CCNC=CCN + C -> C=CCNC=CC + CN,22.8,14.6
C=CCNC=CCN + C=CC=C -> C=CCNC1CC=CCC1CN,-143.6,-78.8
C=CCNC=CCN + Cl -> C=CCNC(Cl)CCN,-63.9,-14.4
C=CCNC=CCN + O -> C=CCNC(O)CCN,-47.7,4.1
COC1CCCC(S(C)(=O)=O)C1 + ClCl -> COC1CCCC(S(C)(=O)=O)C1Cl + Cl,-119.9,-116.1
COC1CCCC(S(C)(=O)=O)C1 + ClCl -> COC1(Cl)CCCC(S(C)(=O)=O)C1 + Cl,-146.1,-141.3